Geometry of C(Cc1nn[nH]n1)C[C@H]1NCN[C@H]2CCC[C@H]12, C11H20N6 (computed, gas phase, Å, at the energy minimum):

37
C(Cc1nn[nH]n1)C[C@H]1NCN[C@H]2CCC[C@H]12
C 0.277 2.373 2.630
H -0.099 0.810 4.114
C -0.208 2.640 -1.118
H 1.044 -0.527 1.708
H 1.331 1.891 0.831
H -0.936 -1.694 0.041
H 0.652 -0.798 -2.712
H -0.618 3.404 -1.777
H 1.548 0.840 3.527
C 0.509 0.963 3.225
C -0.492 0.815 1.014
C 0.093 -1.728 -2.623
H -0.704 2.760 2.908
N 1.837 -2.252 -0.892
H -1.895 -2.367 -2.111
H -1.911 1.573 -1.149
H 0.193 3.999 0.353
C -1.309 -1.447 -2.071
H 0.836 2.454 -1.407
H 1.028 3.093 2.952
C -0.472 0.332 -0.427
H -1.530 1.045 1.286
H 0.570 0.117 -0.687
H -0.516 -0.837 2.455
H 0.011 -2.163 -3.618
N 2.253 -3.326 -0.270
N 0.660 -3.964 -1.686
H -2.337 -0.714 -0.333
C -1.307 -0.921 -0.639
N -0.300 3.117 0.268
C 0.867 -2.653 -1.753
C 0.145 -0.047 2.101
H -1.788 -0.722 -2.727
N 1.538 -4.315 -0.761
H 1.665 -5.266 -0.461
C 0.291 2.114 1.135
N -0.926 1.401 -1.328

Rotational constants (GHz): 0.789, 0.295, 0.241